Isomers of C10H12O3Si, computed (gas phase, 298.15 K, ±1 kJ/mol):

isomer: relative enthalpy (kJ/mol)
O=C(/C=C\Oc1ccccc1)OC[SiH3]: 14.3
O=C(/C=C/Oc1ccccc1)OC[SiH3]: 0.0